**Bonds broken and formed, calculated (isolated molecules, 298.15 K, bond dissociation enthalpies in kcal/mol, ±0.5 kcal/mol)**

c1cnc2nnnc(OCc3ccncc3)c2c1 + chloromethane, CCl → methane, C + Clc1cnccc1COc1nnnc2ncccc12
Broken: H-C in c1cnc2nnnc(OCc3ccncc3)c2c1 113.2, C-Cl in chloromethane, CCl 83.6
Formed: H-C in methane, C 104.7, C-Cl in Clc1cnccc1COc1nnnc2ncccc12 97.1
ΔH = 196.8 - 201.8 = -5.0 kcal/mol

c1cnc2nonc2c1 + chloromethane, CCl → methane, C + Clc1ccc2nonc2n1
Broken: H-C in c1cnc2nonc2c1 107.1, C-Cl in chloromethane, CCl 83.6
Formed: H-C in methane, C 104.7, C-Cl in Clc1ccc2nonc2n1 92.2
ΔH = 190.7 - 196.9 = -6.2 kcal/mol

c1cnc2nscc2c1 + chloromethane, CCl → methane, C + Clc1ccc2csnc2n1
Broken: H-C in c1cnc2nscc2c1 105.8, C-Cl in chloromethane, CCl 83.6
Formed: H-C in methane, C 104.7, C-Cl in Clc1ccc2csnc2n1 91.8
ΔH = 189.4 - 196.5 = -7.1 kcal/mol